Bond dissociation enthalpy by substituent, calculated (isolated molecules, 298.15 K, machine-learned potential, ±0.5 kcal/mol)

substituent	molecule	product	bond dissociation enthalpy (kcal/mol)
4-chlorophenyl	C[Si](C)(C)c1ccc(-c2ccc(Cl)cc2)s1	C[Si](C)(C)c1c[c]c(-c2ccc(Cl)cc2)s1 + [H]	114.6
isopropyl	CC(C)c1ccc([Si](C)(C)C)s1	CC(C)c1[c]cc([Si](C)(C)C)s1 + [H]	114.9
H	C[Si](C)(C)c1cccs1 (2-trimethylsilylthiophene)	C[Si](C)(C)c1c[c]cs1 + [H]	115.2
amino	C[Si](C)(C)c1ccc(N)s1	C[Si](C)(C)c1c[c]c(N)s1 + [H]	115.7
2-furyl	C[Si](C)(C)c1ccc(-c2ccco2)s1	C[Si](C)(C)c1c[c]c(-c2ccco2)s1 + [H]	115.7
acetoxy	CC(=O)Oc1ccc([Si](C)(C)C)s1	CC(=O)Oc1[c]cc([Si](C)(C)C)s1 + [H]	115.8

substituent	molecule	product	bond dissociation enthalpy (kcal/mol)
4-aminophenyl	COCC(Br)Cc1ccc(N)cc1	COCC(Br)[CH]c1ccc(N)cc1 + [H]	86.5
propynyl	CC#CCC(Br)COC	CC#C[CH]C(Br)COC + [H]	88.2
2-hydroxyethyl	COCC(Br)CCCO	COCC(Br)[CH]CCO + [H]	93.9
dihydroxyboryl	COCC(Br)CB(O)O	COCC(Br)[CH]B(O)O + [H]	96.5
carboxymethyl	COCC(Br)CCC(=O)O	COCC(Br)[CH]CC(=O)O + [H]	97.5
H	COCC(C)Br	[CH2]C(Br)COC + [H]	100.4

substituent	molecule	product	bond dissociation enthalpy (kcal/mol)
vinyl	C=CCNC(=O)CC#N	[CH2]C=C + N#CCC([NH])=O	84.5
ethynyl	C#CCNC(=O)CC#N	C#C[CH2] + N#CCC([NH])=O	85.5
phenyl	N#CCC(=O)NCc1ccccc1	N#CCC([NH])=O + [CH2]c1ccccc1	87.2
cyano	N#CCNC(=O)CC#N	[CH2]C#N + N#CCC([NH])=O	87.4
methylthio	CSCNC(=O)CC#N	[CH2]SC + N#CCC([NH])=O	92.2
formyl	N#CCC(=O)NCC=O	N#CCC([NH])=O + [CH2]C=O	92.2
mercapto	N#CCC(=O)NCS	N#CCC([NH])=O + [CH2]S	93.4
dimethylamino	CN(C)CNC(=O)CC#N	[CH2]N(C)C + N#CCC([NH])=O	94.2
acetyl	CC(=O)CNC(=O)CC#N	[CH2]C(C)=O + N#CCC([NH])=O	94.4
carboxy	N#CCC(=O)NCC(=O)O	N#CCC([NH])=O + [CH2]C(=O)O	94.7
methoxycarbonyl	COC(=O)CNC(=O)CC#N	[CH2]C(=O)OC + N#CCC([NH])=O	95.2
amino	N#CCC(=O)NCN	N#CCC([NH])=O + [CH2]N	96.0
acetamido	CC(=O)NCNC(=O)CC#N	[CH2]NC(C)=O + N#CCC([NH])=O	96.3
carbamoyl	N#CCC(=O)NCC(N)=O	N#CCC([NH])=O + [CH2]C(N)=O	96.7
chloro	N#CCC(=O)NCCl	N#CCC([NH])=O + [CH2]Cl	97.2
cyclopropyl	N#CCC(=O)NCC1CC1	N#CCC([NH])=O + [CH2]C1CC1	97.4
bromo	N#CCC(=O)NCBr	N#CCC([NH])=O + [CH2]Br	98.3
H	CNC(=O)CC#N	[CH3] + N#CCC([NH])=O	98.4
nitro	N#CCC(=O)NC[N+](=O)[O-]	N#CCC([NH])=O + [CH2][N+](=O)[O-]	98.8
methoxy	COCNC(=O)CC#N	[CH2]OC + N#CCC([NH])=O	99.2
cyclobutyl	N#CCC(=O)NCC1CCC1	N#CCC([NH])=O + [CH2]C1CCC1	99.3
methyl	CCNC(=O)CC#N	[CH2]C + N#CCC([NH])=O	99.6
trifluoromethyl	N#CCC(=O)NCC(F)(F)F	N#CCC([NH])=O + [CH2]C(F)(F)F	99.6
ethyl	CCCNC(=O)CC#N	[CH2]CC + N#CCC([NH])=O	100.1
isopropyl	CC(C)CNC(=O)CC#N	[CH2]C(C)C + N#CCC([NH])=O	100.7
hydroxy	N#CCC(=O)NCO	N#CCC([NH])=O + [CH2]O	100.9
methylsulfonyl	CS(=O)(=O)CNC(=O)CC#N	[CH2]S(C)(=O)=O + N#CCC([NH])=O	100.9
hydroxymethyl	N#CCC(=O)NCCO	N#CCC([NH])=O + [CH2]CO	101.2
benzyl	N#CCC(=O)NCCc1ccccc1	N#CCC([NH])=O + [CH2]Cc1ccccc1	101.3
tert-butyl	CC(C)(C)CNC(=O)CC#N	[CH2]C(C)(C)C + N#CCC([NH])=O	101.4
acetoxy	CC(=O)OCNC(=O)CC#N	[CH2]OC(C)=O + N#CCC([NH])=O	101.6
aminomethyl	N#CCC(=O)NCCN	N#CCC([NH])=O + [CH2]CN	101.8
fluoro	N#CCC(=O)NCF	N#CCC([NH])=O + [CH2]F	103.4